# Conformers, computed (gas phase, atoms numbered as in the SMILES, hydrogens last, ±0.1 kcal/mol)

## FC(F)(F)Oc1ccc(OC(F)(F)F)o1

conformer	shape	energy above the lowest (kcal/mol)
1	F1-C2-O5-C6 61°; C2-O5-C6-C7 -1°; C8-C9-O10-C11 0°; C9-O10-C11-F12 61°	0.00
2	F1-C2-O5-C6 60°; C2-O5-C6-C7 -1°; C8-C9-O10-C11 -180°; C9-O10-C11-F12 -180°	1.78
3	F1-C2-O5-C6 62°; C2-O5-C6-C7 178°; C8-C9-O10-C11 -180°; C9-O10-C11-F12 -61°	3.38

## FC(F)(F)c1ccc(-c2ccc(CCl)o2)cc1

conformer	shape	energy above the lowest (kcal/mol)
1	F1-C2-C5-C6 -37°; C7-C8-C9-C10 175°; C11-C12-C13-Cl14 -106°	0.00
2	F1-C2-C5-C6 34°; C7-C8-C9-C10 -5°; C11-C12-C13-Cl14 104°	0.04
3	F1-C2-C5-C6 27°; C7-C8-C9-C10 -180°; C11-C12-C13-Cl14 42°	1.65

## FC(F)(F)c1ccc(-c2ccc(S)o2)cc1

conformer	shape	energy above the lowest (kcal/mol)
1	F1-C2-C5-C6 -34°; C7-C8-C9-C10 -5°; C11-C12-S13-H21 -110°	0.00
2	F1-C2-C5-C6 85°; C7-C8-C9-C10 1°; C11-C12-S13-H21 -3°	1.72

## FC(F)(F)c1ccc(S)o1

conformer	shape	energy above the lowest (kcal/mol)
1	F1-C2-C5-C6 0°; C7-C8-S9-H13 115°	0.00
2	F1-C2-C5-C6 2°; C7-C8-S9-H13 3°	1.49

## FC(F)(F)c1ccco1 (2-trifluoromethylfuran)

conformer	shape	energy above the lowest (kcal/mol)
1	F1-C2-C5-C6 119°	0.00
2	F1-C2-C5-C6 59°	1.70

## FC(F)c1ccc(Cl)o1

conformer	shape	energy above the lowest (kcal/mol)
1	F1-C2-C4-C5 -121°	0.00
2	F1-C2-C4-C5 59°	0.40